Enthalpies of isomers, computed (gas phase, 298.15 K):

C11H12F3NO (±3 kJ/mol)

isomer	relative enthalpy (kJ/mol)
CC(=O)NCCc1ccc(C(F)(F)F)cc1	0.0
CN(C)CC(=O)c1cccc(C(F)(F)F)c1	114.8

C14H21FN4O4S (±1.4 kJ/mol)

isomer	relative enthalpy (kJ/mol)
N[C@@H]1CCO[C@@]2(NO)CCN[C@@](F)(S(=O)(=O)Nc3ccccc3)[C@@H]12	39.5
N[C@@H]1CCO[C@]2(NO)CCN[C@@](F)(S(=O)(=O)Nc3ccccc3)[C@@H]12	22.6
N[C@@H]1CCO[C@@]2(NO)CCN[C@@](F)(S(=O)(=O)Nc3ccccc3)[C@H]12	0.0
N[C@@H]1CCO[C@@]2(NO)CCN[C@](F)(S(=O)(=O)Nc3ccccc3)[C@@H]12	10.9

C14H24N2O3 (±3 kJ/mol)

isomer	relative enthalpy (kJ/mol)
C1CCC(O[C@@H]2CN[C@@H]3OCNC[C@]34CCO[C@H]24)C1	184.6
C=C[C@@H]1[C@@H](CO)C[C@@]1(C)[C@@](C)(/C=N/O)CNC(C)=O	291.7
CC(C)(C)[C@@H]1OO[C@@]23CCC[C@H]2CN[C@@H](/C=N/O)[C@@H]13	478.2
CO[C@@H]1CC[C@@]23CCCCC[C@]2([N+](=O)[O-])NC[C@H]3C1	347.0
COC(=O)[C@@H]1CC[C@@]2(C)NCC[C@H]2[C@H](NC(C)=O)C1	0.0
N[C@@H](OC(=O)[C@@H]1OCC[C@@H]2CCC[C@@H]21)N1CCCC1	81.4
CO[C@@H](C(=O)CC(C)(C)C)[C@@H](C)Oc1nc[nH]c1C	133.2
CCC(=O)[C@@H]1C[C@@H](OC)CCN[C@]2(C(N)=O)CC[C@@H]12	146.9
CC[C@@]12OCC[C@@H]1NC[C@@]1(C(=O)OC)CCCN[C@@H]12	77.8

C10H12OSi (±0.9 kJ/mol)

isomer	relative enthalpy (kJ/mol)
C=C([SiH3])/C=C/Oc1ccccc1	4.2
C=C([SiH3])/C=C\Oc1ccccc1	0.0